## Bond strengths, computed (isolated molecules, 298.15 K, machine-learned potential, ±0.5 kcal/mol)

### Cc1cccnc1N(C)C

bond: radicals formed, bond dissociation enthalpy (kcal/mol)
- C-H: Cc1c[c]cnc1N(C)C + [H] (hydrogen atom), 113.8
- C-H: Cc1[c]ccnc1N(C)C + [H] (hydrogen atom), 111.6
- C-H: Cc1cc[c]nc1N(C)C + [H] (hydrogen atom), 107.1
- C-C: [CH3] (methyl radical) + CN(C)c1[c]cccn1, 98.9
- C-N: Cc1[c]nccc1 + C[N]C, 92.5
- C-H: [CH2]N(C)c1ncccc1C + [H] (hydrogen atom), 91.7
- C-H: [CH2]c1cccnc1N(C)C + [H] (hydrogen atom), 88.8
- C-N: C[N]c1ncccc1C + [CH3] (methyl radical), 69.8

### C=CN1CCOC(O)C1

- C-H: [CH]=CN1CCOC(O)C1 + [H] (hydrogen atom), 112.4
- C-H: C=[C]N1CCOC(O)C1 + [H] (hydrogen atom), 107.6
- O-H: C=CN1CCOC([O])C1 + [H] (hydrogen atom), 106.6
- C-O: C=CN1C[CH]OCC1 + [OH] (hydroxyl radical), 99.4
- C-H: C=CN1C[CH]OC(O)C1 + [H] (hydrogen atom), 97.3
- C-N: [CH]=C (vinyl radical) + OC1C[N]CCO1, 96.9
- C-H: C=CN1CCO[C](O)C1 + [H] (hydrogen atom), 94.8
- C-H: C=CN1[CH]COC(O)C1 + [H] (hydrogen atom), 92.3
- C-H: C=CN1[CH]C(O)OCC1 + [H] (hydrogen atom), 91.5